Electron affinities of radicals (calculated, gas phase, 298.15 K, from a machine-learned potential, ±0.5 kcal/mol)

radical	anion	electron affinity (kcal/mol)
CN(C)c1cncc(C([NH])=O)c1	CN(C)c1cncc(C([NH-])=O)c1	72.6
[CH2]C(=O)NCSCOC(C)=O	[CH2-]C(=O)NCSCOC(C)=O	46.0
CC(=O)[N]CSCOC(C)=O	CC(=O)[N-]CSCOC(C)=O	74.2
[CH2]C(=O)OCSCNC(C)=O	[CH2-]C(=O)OCSCNC(C)=O	59.9
C=C(C)c1ccnc(B([O])O)n1	C=C(C)c1ccnc(B([O-])O)n1	71.4
[CH2]C(=O)c1cc(N(C)C)n[nH]1	[CH2-]C(=O)c1cc(N(C)C)n[nH]1	53.8
CC(=O)C1=CC(N(C)C)=N[N]1	CC(=O)c1cc(N(C)C)n[n-]1	60.9
CN(C)N1CC(C[NH])CC1=O	CN(C)N1CC(C[NH-])CC1=O	28.5
CN(C)N1CC(CN)[CH]C1=O	CN(C)N1CC(CN)[CH-]C1=O	40.5